Tautomeric equilibria (calculated, isolated molecules, 298.15 K, ±0.014 eV):

tautomer A: tautomer B, ΔH (A to B) (eV), ΔG (A to B) (eV)
O=C(NCO)OCF: OCN=C(O)OCF, 0.844, 0.871
NCCC(=O)O: NCC=C(O)O, 0.899, 0.924